Distorted molecules, computed positions (Å) and forces (eV/Å, ±0.009). Atoms in the order of the SMILES, hydrogens last

CC(=O)NCOC(=S)Cc1ccc(Cl)cc1:

Energy above the relaxed shape: 2.23 eV

Positions:
C1 0.16 0.04 -2.96
C2 0.00 1.25 -2.11
O3 0.75 2.08 -1.83
N4 -1.25 1.37 -1.64
C5 -1.62 2.29 -0.64
O6 -1.18 1.94 0.67
C7 -1.72 0.91 1.28
S8 -3.06 0.09 0.88
C9 -0.78 0.40 2.36
C10 0.33 -0.47 1.73
C11 0.16 -1.80 1.82
C12 1.07 -2.79 1.15
C13 2.14 -2.18 0.47
Cl14 3.23 -3.14 -0.38
C15 2.23 -0.70 0.31
C16 1.40 -0.02 1.02
H17 0.46 -0.83 -2.23
H18 0.96 0.21 -3.59
H19 -0.68 -0.31 -3.45
H20 -1.95 0.58 -1.70
H21 -1.18 3.27 -0.83
H22 -2.70 2.47 -0.57
H23 -1.39 -0.17 3.13
H24 -0.27 1.24 2.89
H25 -0.62 -2.29 2.33
H26 0.98 -3.76 1.26
H27 3.14 -0.27 -0.27
H28 1.49 1.10 0.92

Forces:
C1 2.25 -1.64 3.39
C2 -3.68 -3.23 -1.32
O3 5.44 3.89 0.85
N4 -5.22 -1.88 1.35
C5 -0.43 1.43 -0.33
O6 0.72 0.25 0.05
C7 1.01 -0.85 0.71
S8 -0.65 -0.06 -0.36
C9 0.51 0.59 1.33
C10 -2.53 -0.87 1.48
C11 2.08 -3.72 -1.67
C12 0.78 8.78 0.05
C13 -1.85 1.30 0.06
Cl14 0.94 -0.70 -0.57
C15 4.87 -5.14 -2.28
C16 -1.77 6.76 0.64
H17 -0.36 1.58 -1.27
H18 1.37 0.03 -1.33
H19 -2.02 -0.33 -1.18
H20 1.62 1.30 -0.16
H21 0.33 -0.23 0.06
H22 0.13 -0.60 -0.39
H23 0.94 0.49 -1.11
H24 -0.69 -0.49 -0.58
H25 -1.16 -0.02 0.73
H26 -0.52 -4.84 0.47
H27 -2.06 -0.79 1.12
H28 -0.05 -1.00 0.25

Bond to hydrogen, length, relaxed length, force on H away from its neighbour:
C1–H17 1.17 1.10 -2.05
C1–H18 1.03 1.08 1.88
C1–H19 1.03 1.08 2.31
N4–H20 1.06 1.01 -2.03
C5–H21 1.09 1.09 -0.08
C5–H22 1.10 1.08 -0.25
C9–H23 1.14 1.08 -1.50
C9–H24 1.12 1.09 -0.96
C11–H25 1.05 1.09 1.22
C12–H26 0.98 1.07 4.89
C15–H27 1.16 1.08 -2.47
C16–H28 1.13 1.09 -1.02

NC(=O)/C=C(/F)C1CC1:

Energy above the relaxed shape: 2.93 eV

Positions:
N1 0.87 3.25 0.44
C2 0.80 1.89 0.19
O3 1.99 1.36 -0.19
C4 -0.48 1.28 0.47
C5 -0.66 0.06 0.25
F6 -1.95 -0.55 0.81
C7 0.20 -1.10 -0.28
C8 -0.41 -2.19 -1.13
C9 0.03 -2.49 0.29
H10 1.64 3.69 0.17
H11 -0.06 3.99 0.51
H12 -1.32 1.75 1.10
H13 1.17 -0.80 -0.65
H14 -1.64 -2.07 -1.27
H15 0.08 -2.35 -2.04
H16 1.00 -3.12 0.34
H17 -0.70 -2.77 0.99

Forces:
N1 -6.88 0.55 1.18
C2 6.27 0.97 -1.40
O3 -6.15 1.61 1.66
C4 -0.99 4.35 2.10
C5 -2.24 -8.94 0.14
F6 2.88 1.74 -1.51
C7 -1.26 1.40 0.30
C8 -4.81 1.37 0.90
C9 3.15 -1.31 -2.15
H10 3.29 1.51 -1.11
H11 3.42 -3.42 -0.23
H12 1.65 -0.18 -1.27
H13 0.00 0.18 0.58
H14 3.42 -0.45 0.45
H15 0.76 -0.81 -0.58
H16 -1.61 1.27 0.16
H17 -0.90 0.15 0.77

Bond to hydrogen, length, relaxed length, force on H away from its neighbour:
N1–H10 0.93 1.00 3.77
N1–H11 1.19 1.00 -4.81
C4–H12 1.15 1.08 -1.97
C7–H13 1.08 1.07 -0.15
C8–H14 1.24 1.08 -3.48
C8–H15 1.05 1.08 0.98
C9–H16 1.16 1.07 -2.03
C9–H17 1.05 1.09 1.10

CC(=O)O/C=N\Cc1ccccc1:

Energy above the relaxed shape: 2.07 eV

Positions:
C1 0.20 3.25 1.58
C2 1.35 2.73 0.65
O3 2.09 3.32 0.11
O4 1.23 1.40 0.79
C5 2.21 0.64 0.00
N6 2.12 -0.61 -0.04
C7 1.22 -1.41 0.66
C8 0.00 -1.46 -0.19
C9 -1.17 -0.80 0.36
C10 -2.34 -0.95 -0.43
C11 -2.44 -1.68 -1.60
C12 -1.33 -2.34 -2.00
C13 -0.11 -2.20 -1.27
H14 0.19 4.32 1.50
H15 -0.86 2.88 1.29
H16 0.36 2.93 2.53
H17 2.87 1.32 -0.61
H18 1.63 -2.40 0.89
H19 1.03 -0.87 1.66
H20 -1.23 -0.20 1.25
H21 -3.30 -0.46 -0.18
H22 -3.30 -1.76 -2.16
H23 -1.27 -2.91 -2.99
H24 0.81 -2.69 -1.61

Forces:
C1 -1.60 0.81 -4.03
C2 -9.82 -4.47 7.65
O3 7.88 5.85 -6.02
O4 2.18 -2.31 -1.61
C5 -1.40 -0.04 0.24
N6 3.24 2.02 -1.72
C7 -0.31 0.65 2.62
C8 -2.52 2.32 5.15
C9 -1.06 -1.44 -3.40
C10 -0.96 1.61 1.82
C11 1.68 -0.17 0.86
C12 2.37 -1.19 -2.16
C13 0.09 -2.38 -3.62
H14 -0.05 0.33 0.27
H15 1.94 0.39 0.13
H16 0.65 -0.85 2.90
H17 -0.71 -1.19 0.85
H18 -0.09 0.36 -0.36
H19 -0.33 -1.08 -1.21
H20 0.44 0.12 0.37
H21 0.98 -0.15 0.39
H22 -1.76 0.05 -0.80
H23 -0.24 0.74 1.77
H24 -0.63 0.03 -0.09

Bond to hydrogen, length, relaxed length, force on H away from its neighbour:
C1–H14 1.07 1.08 0.31
C1–H15 1.16 1.09 -1.93
C1–H16 1.02 1.08 3.08
C5–H17 1.13 1.08 -1.59
C7–H18 1.10 1.09 -0.43
C7–H19 1.15 1.08 -1.50
C9–H20 1.08 1.08 0.35
C10–H21 1.11 1.08 -0.83
C11–H22 1.03 1.08 1.90
C12–H23 1.14 1.08 -1.91
C13–H24 1.10 1.08 -0.51

COC(=O)/C=C/[C@H](C=O)C(N)=O:

Energy above the relaxed shape: 0.63 eV

Positions:
C1 -2.06 3.62 1.22
O2 -1.26 2.85 0.32
C3 -1.10 1.57 0.67
O4 -1.58 1.08 1.67
C5 -0.26 0.85 -0.31
C6 0.04 -0.43 -0.13
C7 0.89 -1.24 -1.08
C8 0.01 -2.37 -1.58
O9 -0.14 -3.43 -1.02
C10 2.19 -1.64 -0.38
N11 2.11 -2.70 0.45
O12 3.19 -0.98 -0.55
H13 -2.09 4.62 0.81
H14 -3.06 3.20 1.30
H15 -1.60 3.63 2.21
H16 0.11 1.41 -1.16
H17 -0.34 -0.94 0.75
H18 1.18 -0.61 -1.92
H19 -0.53 -2.15 -2.52
H20 1.33 -3.33 0.37
H21 3.14 -3.08 0.96

Forces:
C1 -0.01 0.01 0.00
O2 0.01 -0.02 -0.01
C3 -0.01 0.03 0.02
O4 0.00 0.00 0.00
C5 0.03 -0.03 -0.03
C6 -0.03 0.04 0.01
C7 -0.06 -0.04 0.04
C8 0.01 0.04 -0.04
O9 0.00 -0.03 0.02
C10 0.33 -0.12 0.11
N11 4.01 -1.41 2.08
O12 -0.01 0.07 -0.04
H13 0.00 0.00 0.01
H14 0.01 0.00 0.00
H15 0.00 0.00 0.00
H16 -0.01 0.00 0.01
H17 0.00 0.00 0.00
H18 0.02 0.01 -0.01
H19 0.00 0.00 0.02
H20 0.02 -0.16 0.04
H21 -4.30 1.64 -2.21

Bond to hydrogen, length, relaxed length, force on H away from its neighbour:
C1–H13 1.08 1.08 0.00
C1–H14 1.09 1.09 -0.01
C1–H15 1.09 1.09 0.00
C5–H16 1.08 1.08 -0.01
C6–H17 1.09 1.09 0.00
C7–H18 1.09 1.09 0.02
C8–H19 1.11 1.11 -0.02
N11–H20 1.01 1.01 0.08
N11–H21 1.21 1.01 -5.10